**Conformers, calculated (gas phase, atoms numbered as in the SMILES, hydrogens last, machine-learned potential, ±0.4 kJ/mol)**

O=S(=O)(NC1CCCCC1)c1cnns1:

{"conformer": "1", "shape": "O1-S2-N4-C5 177°; S2-N4-C5-C6 -104°; O1-S2-C11-C12 14°; N4 on C5 equatorial", "delta_e_kj_per_mol": 0.00}
{"conformer": "2", "shape": "O1-S2-N4-C5 -162°; S2-N4-C5-C6 -147°; O1-S2-C11-C12 138°; N4 on C5 equatorial", "delta_e_kj_per_mol": 1.76}
{"conformer": "3", "shape": "O1-S2-N4-C5 152°; S2-N4-C5-C6 72°; O1-S2-C11-C12 -120°; N4 on C5 equatorial", "delta_e_kj_per_mol": 2.68}
{"conformer": "4", "shape": "O1-S2-N4-C5 16°; S2-N4-C5-C6 -168°; O1-S2-C11-C12 -4°; N4 on C5 axial", "delta_e_kj_per_mol": 3.54}

O=S(=O)(N[C@@H]1CCCC[C@@H]2CCN[C@@H]21)c1ccc2c(c1)CC2:

{"conformer": "1", "shape": "O1-S2-N4-C5 174°; S2-N4-C5-C6 -107°; O1-S2-C15-C16 -33°", "delta_e_kj_per_mol": 0.00}
{"conformer": "2", "shape": "O1-S2-N4-C5 -173°; S2-N4-C5-C6 -81°; O1-S2-C15-C16 -147°; hydrogen bond N4-H···N13 2.02 Å", "delta_e_kj_per_mol": 0.42}
{"conformer": "3", "shape": "O1-S2-N4-C5 -171°; S2-N4-C5-C6 -78°; O1-S2-C15-C16 38°; hydrogen bond N4-H···N13 2.02 Å", "delta_e_kj_per_mol": 0.52}
{"conformer": "4", "shape": "O1-S2-N4-C5 -177°; S2-N4-C5-C6 -138°; O1-S2-C15-C16 -149°", "delta_e_kj_per_mol": 1.33}
{"conformer": "5", "shape": "O1-S2-N4-C5 -175°; S2-N4-C5-C6 -130°; O1-S2-C15-C16 -152°", "delta_e_kj_per_mol": 3.26}

O=S(=O)(N[C@@H]1CCCC[C@@H]2CCN[C@H]21)c1ccc2c(c1)CC2:

{"conformer": "1", "shape": "O1-S2-N4-C5 -177°; S2-N4-C5-C6 -96°; O1-S2-C15-C16 -148°", "delta_e_kj_per_mol": 0.00}
{"conformer": "2", "shape": "O1-S2-N4-C5 -175°; S2-N4-C5-C6 -90°; O1-S2-C15-C16 35°", "delta_e_kj_per_mol": 0.13}
{"conformer": "3", "shape": "O1-S2-N4-C5 -175°; S2-N4-C5-C6 -91°; O1-S2-C15-C16 35°", "delta_e_kj_per_mol": 2.23}
{"conformer": "4", "shape": "O1-S2-N4-C5 50°; S2-N4-C5-C6 -99°; O1-S2-C15-C16 165°", "delta_e_kj_per_mol": 3.71}
{"conformer": "5", "shape": "O1-S2-N4-C5 155°; S2-N4-C5-C6 -103°; O1-S2-C15-C16 -150°", "delta_e_kj_per_mol": 6.88}

O=S(=O)(N[C@@H]1CCCC[C@H]2CCN[C@H]21)c1ccc2c(c1)CC2:

{"conformer": "1", "shape": "O1-S2-N4-C5 51°; S2-N4-C5-C6 -89°; O1-S2-C15-C16 164°; hydrogen bond N4-H···N13 2.14 Å", "delta_e_kj_per_mol": 0.00}
{"conformer": "2", "shape": "O1-S2-N4-C5 173°; S2-N4-C5-C6 -97°; O1-S2-C15-C16 154°", "delta_e_kj_per_mol": 1.42}
{"conformer": "3", "shape": "O1-S2-N4-C5 163°; S2-N4-C5-C6 -89°; O1-S2-C15-C16 -145°", "delta_e_kj_per_mol": 1.83}
{"conformer": "4", "shape": "O1-S2-N4-C5 48°; S2-N4-C5-C6 -89°; O1-S2-C15-C16 -24°; hydrogen bond N4-H···N13 2.05 Å", "delta_e_kj_per_mol": 7.95}

O=S(=O)(NC1CCCCCC1)[C@@H]1CC(O)(O)CCCO1:

{"conformer": "1", "shape": "O1-S2-N4-C5 -45°; S2-N4-C5-C6 -137°; O1-S2-C12-C13 -64°; C13-C14-O15-H38 -176°; C13-C14-O16-H39 57°", "delta_e_kj_per_mol": 0.00}
{"conformer": "2", "shape": "O1-S2-N4-C5 -48°; S2-N4-C5-C6 -116°; O1-S2-C12-C13 -63°; C13-C14-O15-H38 -176°; C13-C14-O16-H39 56°", "delta_e_kj_per_mol": 0.13}
{"conformer": "3", "shape": "O1-S2-N4-C5 39°; S2-N4-C5-C6 117°; O1-S2-C12-C13 -43°; C13-C14-O15-H38 -57°; C13-C14-O16-H39 178°", "delta_e_kj_per_mol": 1.69}
{"conformer": "4", "shape": "O1-S2-N4-C5 -173°; S2-N4-C5-C6 121°; O1-S2-C12-C13 62°; C13-C14-O15-H38 -58°; C13-C14-O16-H39 179°", "delta_e_kj_per_mol": 5.30}
{"conformer": "5", "shape": "O1-S2-N4-C5 17°; S2-N4-C5-C6 151°; O1-S2-C12-C13 59°; C13-C14-O15-H38 -63°; C13-C14-O16-H39 28°", "delta_e_kj_per_mol": 8.73}

O=S(=O)(NC1CCCCCC1)c1cncs1:

{"conformer": "1", "shape": "O1-S2-N4-C5 -52°; S2-N4-C5-C6 -99°; O1-S2-C12-C13 22°", "delta_e_kj_per_mol": 0.00}
{"conformer": "2", "shape": "O1-S2-N4-C5 -176°; S2-N4-C5-C6 104°; O1-S2-C12-C13 22°", "delta_e_kj_per_mol": 0.35}
{"conformer": "3", "shape": "O1-S2-N4-C5 177°; S2-N4-C5-C6 138°; O1-S2-C12-C13 15°", "delta_e_kj_per_mol": 0.52}
{"conformer": "4", "shape": "O1-S2-N4-C5 -31°; S2-N4-C5-C6 85°; O1-S2-C12-C13 -4°", "delta_e_kj_per_mol": 1.49}
{"conformer": "5", "shape": "O1-S2-N4-C5 -21°; S2-N4-C5-C6 -59°; O1-S2-C12-C13 -9°", "delta_e_kj_per_mol": 8.36}